Bond lengths and angles (computed, gas phase, atoms numbered as in the SMILES, hydrogens last):

**C[C@@H](C=O)CCC#N**

bond,length (Å)
C1-C2,1.530
C2-C3,1.508
C3=O4,1.208
C2-C5,1.521
C5-C6,1.531
C6-C7,1.464
C7#N8,1.156

angle,value (degrees)
C1-C2-C3,108.1
C1-C2-C5,111.9
C3-C2-C5,112.4
C2-C3-O4,124.8
C2-C5-C6,113.7
C5-C6-C7,111.5
C6-C7-N8,177.6

**C[C@@H](C=O)CCC(=O)O**

bond,length (Å)
C1-C2,1.518
C2-C3,1.508
C3=O4,1.207
C2-C5,1.534
C5-C6,1.520
C6-C7,1.504
C7=O8,1.204
C7-O9,1.348

angle,value (degrees)
C1-C2-C3,111.6
C1-C2-C5,113.6
C3-C2-C5,107.9
C2-C3-O4,124.9
C2-C5-C6,113.7
C5-C6-C7,112.8
C6-C7-O8,125.9
C6-C7-O9,111.6
O8-C7-O9,122.5

**C[C@@H](C=O)CF**

bond,length (Å)
C1-C2,1.528
C2-C3,1.505
C3=O4,1.208
C2-C5,1.512
C5-F6,1.389

angle,value (degrees)
C1-C2-C3,109.6
C1-C2-C5,112.4
C3-C2-C5,110.6
C2-C3-O4,124.3
C2-C5-F6,108.9

**C[C@@H](C=O)[N+](=O)[O-]**

bond,length (Å)
C1-C2,1.516
C2-C3,1.523
C3=O4,1.202
C2-N5,1.494
N5=O6,1.220
N5-O7,1.223

angle,value (degrees)
C1-C2-C3,112.3
C1-C2-N5,109.6
C3-C2-N5,108.3
C2-C3-O4,121.2
C2-N5-O6,118.2
C2-N5-O7,116.0
O6-N5-O7,125.7